**Reaction energies (computed, gas phase, 298.15 K, machine-learned potential, ±0.7 kcal/mol)**

reaction: type | ΔH (kcal/mol)
- NNc1c[nH]cn1 + nitric acid, O[N+](=O)[O-] ⇌ NNc1nc[nH]c1[N+](=O)[O-] + water, O: nitration of the aromatic ring with nitric acid | -33.9
- NNc1c[nH]cn1 + chlorine, ClCl ⇌ NNc1c[nH]c(Cl)n1 + hydrogen chloride, Cl: chlorination of the aromatic ring | -27.4
- NNc1cc(F)cnn1 + nitric acid, O[N+](=O)[O-] ⇌ NNc1cc(F)c([N+](=O)[O-])nn1 + water, O: nitration of the aromatic ring with nitric acid | -21.5
- NNc1cc(F)cnn1 + nitric acid, O[N+](=O)[O-] ⇌ NNc1nncc(F)c1[N+](=O)[O-] + water, O: nitration of the aromatic ring with nitric acid | -20.4